# Isomers, computed (isolated molecules, 298.15 K, ±0.9 kJ/mol)

## C10H16F2

| isomer | enthalpy above the lowest of these (kJ/mol) |
| --- | --- |
| FC(F)[C@@H]1CCCC[C@@H]2C[C@H]2C1 | 24 |
| FC(F)[C@@H]1CCCC[C@H]2C[C@@H]2C1 | 10 |
| FC(F)[C@@H]1CCCC[C@H]2C[C@H]2C1 | 1 |
| FC(F)[C@@H]1CCCC[C@@H]2C[C@@H]2C1 | 0 |

## C19H30F2

| isomer | enthalpy above the lowest of these (kJ/mol) |
| --- | --- |
| FC(F)C1(CC2[C@@H]3CCC[C@H]3C[C@@H]3CCC[C@@H]23)CCCC1 | 25 |
| FC(F)C1(C[C@@H]2[C@@H]3CCC[C@@H]3C[C@@H]3CCC[C@@H]32)CCCC1 | 9 |
| FC(F)C1(CC2[C@@H]3CCC[C@@H]3C[C@H]3CCC[C@@H]23)CCCC1 | 1 |
| FC(F)C1(C[C@@H]2[C@@H]3CCC[C@H]3C[C@H]3CCC[C@@H]32)CCCC1 | 0 |

## C8H8O3

| isomer | enthalpy above the lowest of these (kJ/mol) |
| --- | --- |
| CC#C/C=C\C(=O)OCC=O | 9 |
| CC#C/C=C/C(=O)OCC=O | 0 |

## C5H7NO2

| isomer | enthalpy above the lowest of these (kJ/mol) |
| --- | --- |
| N#CC[C@@H]1O[C@@H]1CO | 7 |
| N#CC[C@@H]1O[C@H]1CO | 0 |